Conformers of COC(=O)[C@H](C#N)NC(=O)c1ccccc1, calculated (isolated molecules, atoms numbered as in the SMILES, hydrogens last, machine-learned potential, ±0.4 kJ/mol):

{"conformer": "1", "shape": "C1-O2-C3-O4 -2°; O2-C3-C5-C6 -63°; C3-C5-N8-C9 -141°; C5-N8-C9-O10 -7°; N8-C9-C11-C12 19°", "energy_above_the_lowest_kj_per_mol": 0.00}
{"conformer": "2", "shape": "C1-O2-C3-O4 -1°; O2-C3-C5-C6 -73°; C3-C5-N8-C9 -73°; C5-N8-C9-O10 -10°; N8-C9-C11-C12 19°", "energy_above_the_lowest_kj_per_mol": 0.50}
{"conformer": "3", "shape": "C1-O2-C3-O4 -3°; O2-C3-C5-C6 -69°; C3-C5-N8-C9 -160°; C5-N8-C9-O10 1°; N8-C9-C11-C12 161°", "energy_above_the_lowest_kj_per_mol": 0.73}
{"conformer": "4", "shape": "C1-O2-C3-O4 -2°; O2-C3-C5-C6 97°; C3-C5-N8-C9 -63°; C5-N8-C9-O10 -8°; N8-C9-C11-C12 18°", "energy_above_the_lowest_kj_per_mol": 6.34}